Calculated forces (±0.009 eV/Å), one bond to hydrogen stretched or pressed. Atoms in the order of the SMILES, hydrogens last

| molecule | bond | relaxed length (Å) | length (Å) | force on H, away from its neighbour (eV/Å) | energy above the relaxed shape (eV) |
| --- | --- | --- | --- | --- | --- |
| CC(=O)C[C@H](Br)C1CCC1 | C9–H21 | 1.088 | 1.415 | -4.433 | 0.983 |
| O=C(O)[C@H]1C=CCC[C@@H]1F | C8–H17 | 1.089 | 1.415 | -4.453 | 0.986 |
| C=C(C)[C@H]1CC[C@@H](C(=O)OC)C1 | C6–H22 | 1.086 | 1.196 | -2.668 | 0.160 |
| FC(F)[C@H]1C=CCC[C@@H]1c1ccccc1 | C5–H18 | 1.082 | 1.298 | -4.149 | 0.547 |
| CS(=O)(=O)[C@H](OC(F)(F)F)c1ccccc1 | C13–H22 | 1.081 | 1.189 | -2.798 | 0.168 |
| C#C/N=C\C=C\CC(=O)O | C7–H16 | 1.095 | 1.007 | 3.622 | 0.145 |
| CC(=O)NC1=C[C@H]1[S@@](C)=O | C9–H18 | 1.089 | 0.960 | 6.381 | 0.365 |